# Vibrations of C#C[C@H]1[C@H]2C=C[C@@H]12, C7H6, computed (gas phase, harmonic)

Vibrational wavenumbers, cm⁻¹: 143, 168, 340, 398, 573, 591, 629, 657, 732, 796, 798, 845, 891, 892, 952, 953, 1020, 1032, 1064, 1121, 1165, 1224, 1291, 1322, 1400, 1576, 2176, 3140, 3204, 3216, 3223, 3236, 3464
Zero-point energy: 63.2 kcal/mol
Entropy at 298.15 K (vibrations below 60 cm^-1 counted as 60): 323.0 J/(mol K)
Rotational constants (GHz): 5.625, 2.409, 2.157